Calculated positions (bohr) and forces (hartree/bohr, ±0.00018), a distorted molecule. Atoms in the order of the SMILES, hydrogens last

FCc1ccc(C(F)F)[nH]1

Energy above the relaxed shape: 0.1361 hartree

16
positions, forces
F 1.974 -4.839 2.976 -0.0003 -0.0004 0.0005
C 0.981 -2.578 3.897 0.0052 -0.0007 0.0002
C -0.144 -1.075 1.828 0.0324 -0.0210 0.0239
C -2.616 -0.385 1.398 0.0195 -0.0932 0.1426
C -2.181 0.799 -0.594 -0.3496 0.1585 -0.1559
C -0.227 1.179 -1.737 0.1861 0.0050 -0.0592
C 0.789 2.429 -4.012 -0.0068 0.0029 -0.0028
F 2.128 0.763 -5.455 -0.0017 0.0007 0.0034
F 2.455 4.298 -3.387 -0.0021 -0.0030 0.0011
N 1.294 -0.094 -0.083 0.0571 -0.0205 0.0179
H -0.458 -3.032 5.291 -0.0002 -0.0001 -0.0001
H 2.536 -1.585 4.814 -0.0002 -0.0003 0.0005
H -4.196 -0.868 2.584 -0.0018 0.0052 -0.0077
H -4.291 1.895 -1.750 0.0597 -0.0302 0.0316
H -0.698 3.249 -5.170 -0.0004 0.0000 0.0002
H 3.147 -0.410 -0.335 0.0030 -0.0028 0.0039

Bond to hydrogen, length, relaxed length, force on H away from its neighbour:
C2–H11 2.054 2.054 0.0001
C2–H12 2.060 2.060 -0.0001
C4–H13 2.034 2.034 -0.0043
C5–H14 2.644 2.034 -0.0740
C7–H15 2.055 2.055 0.0002
N10–H16 1.897 1.897 0.0029